Conformers (calculated, isolated molecules, atoms numbered as in the SMILES, hydrogens last, machine-learned potential, ±0.004 eV)

**CN(N)CC[C@@H]1CCCC[C@@H]([Si](C)(C)CCO)[C@H](S)C1**

conformer: shape | ΔE (eV)
- 1: C1-N2-N3-H24 -81°; C1-N2-C4-C5 -65°; N2-C4-C5-C6 -166°; C4-C5-C6-C7 70°; C10-C11-Si12-C13 -29° | 0.000
- 2: C1-N2-N3-H24 76°; C1-N2-C4-C5 -156°; N2-C4-C5-C6 -65°; C4-C5-C6-C7 -60°; C10-C11-Si12-C13 -29° | 0.013
- 3: C1-N2-N3-H24 78°; C1-N2-C4-C5 -170°; N2-C4-C5-C6 178°; C4-C5-C6-C7 -163°; C10-C11-Si12-C13 -30° | 0.060
- 4: C1-N2-N3-H24 -84°; C1-N2-C4-C5 59°; N2-C4-C5-C6 175°; C4-C5-C6-C7 65°; C10-C11-Si12-C13 -31° | 0.103
- 5: C1-N2-N3-H24 175°; C1-N2-C4-C5 -69°; N2-C4-C5-C6 -160°; C4-C5-C6-C7 -60°; C10-C11-Si12-C13 -28° | 0.119

**CC(=O)[C@@H](c1nnno1)[C@H]1C[C@H]([Si](C)(C)CS)CCO1**

- 1: C1-C2-C4-C5 61°; C2-C4-C5-N6 51°; C2-C4-C10-C11 72°; C11-C12-Si13-C14 69°; C12-Si13-C16-S17 -179°; C4 on C10 equatorial; Si13 on C12 axial | 0.000
- 2: C1-C2-C4-C5 158°; C2-C4-C5-N6 -95°; C2-C4-C10-C11 -41°; C11-C12-Si13-C14 -177°; C12-Si13-C16-S17 174°; C4 on C10 equatorial; Si13 on C12 axial | 0.061
- 3: C1-C2-C4-C5 -177°; C2-C4-C5-N6 96°; C2-C4-C10-C11 -176°; C11-C12-Si13-C14 151°; C12-Si13-C16-S17 -84°; C4 on C10 equatorial; Si13 on C12 axial | 0.062
- 4: C1-C2-C4-C5 148°; C2-C4-C5-N6 119°; C2-C4-C10-C11 -49°; C11-C12-Si13-C14 -64°; C12-Si13-C16-S17 177° | 0.103
- 5: C1-C2-C4-C5 59°; C2-C4-C5-N6 58°; C2-C4-C10-C11 66°; C11-C12-Si13-C14 52°; C12-Si13-C16-S17 -178° | 0.144